Computed bond dissociation enthalpies of C#CC1(N(C)C(=O)N(C=O)c2cc(NO)on2)CS1 (gas phase, 298.15 K, some bonds left out, machine-learned potential, ±0.03 eV)

{"bond": "C-C", "radicals_formed": "[C]#C + CN([C]1CS1)C(=O)N(C=O)c1cc(NO)on1", "bond_dissociation_enthalpy_ev": 5.135}
{"bond": "C-N", "radicals_formed": "C#C[C]1CS1 + C[N]C(=O)N(C=O)c1cc(NO)on1", "bond_dissociation_enthalpy_ev": 3.399}
{"bond": "C-N", "radicals_formed": "C#CC1(N(C)[C]=O)CS1 + O=C[N]c1cc(NO)on1", "bond_dissociation_enthalpy_ev": 3.575}
{"bond": "C-N", "radicals_formed": "C#CC1(N(C)C(=O)[N]c2cc(NO)on2)CS1 + formyl radical, [CH]=O", "bond_dissociation_enthalpy_ev": 3.482}
{"bond": "C-N", "radicals_formed": "C#CC1(N(C)C(=O)[N]C=O)CS1 + ONc1c[c]no1", "bond_dissociation_enthalpy_ev": 4.679}
{"bond": "C-N", "radicals_formed": "C#CC1(N(C)C(=O)N(C=O)c2c[c]on2)CS1 + [NH]O", "bond_dissociation_enthalpy_ev": 3.917}
{"bond": "N-O", "radicals_formed": "C#CC1(N(C)C(=O)N(C=O)c2cc([NH])on2)CS1 + hydroxyl radical, [OH]", "bond_dissociation_enthalpy_ev": 1.939}
{"bond": "C-H", "radicals_formed": "[C]#CC1(N(C)C(=O)N(C=O)c2cc(NO)on2)CS1 + hydrogen atom, [H]", "bond_dissociation_enthalpy_ev": 5.739}
{"bond": "C-H", "radicals_formed": "C#CC1(N([CH2])C(=O)N(C=O)c2cc(NO)on2)CS1 + hydrogen atom, [H]", "bond_dissociation_enthalpy_ev": 4.221}
{"bond": "C-H", "radicals_formed": "C#CC1(N(C)C(=O)N([C]=O)c2cc(NO)on2)CS1 + hydrogen atom, [H]", "bond_dissociation_enthalpy_ev": 4.133}
{"bond": "C-H", "radicals_formed": "C#CC1(N(C)C(=O)N(C=O)c2[c]c(NO)on2)CS1 + hydrogen atom, [H]", "bond_dissociation_enthalpy_ev": 5.317}
{"bond": "N-H", "radicals_formed": "C#CC1(N(C)C(=O)N(C=O)c2cc([N]O)on2)CS1 + hydrogen atom, [H]", "bond_dissociation_enthalpy_ev": 3.293}
{"bond": "O-H", "radicals_formed": "C#CC1(N(C)C(=O)N(C=O)c2cc(N[O])on2)CS1 + hydrogen atom, [H]", "bond_dissociation_enthalpy_ev": 3.211}
{"bond": "C-H", "radicals_formed": "C#CC1(N(C)C(=O)N(C=O)c2cc(NO)on2)[CH]S1 + hydrogen atom, [H]", "bond_dissociation_enthalpy_ev": 4.387}